Distorted molecules, computed positions (bohr), relaxed positions (bohr), forces (hartree/bohr, ±0.00018) and work on the way back, half of force times distance (hartree). Atoms in the order of the SMILES, hydrogens last

**C=C[C@@H](C[C@H](C=C)C(=O)O)B(O)O**

{"atoms": ["C", "C", "C", "C", "C", "C", "C", "C", "O", "O", "B", "O", "O", "H", "H", "H", "H", "H", "H", "H", "H", "H", "H", "H", "H", "H"],
 "positions": [[-3.86, 1.525, 5.068], [-2.899, 1.025, 2.851], [-0.289, 1.823, 1.985], [1.34, -0.317, 1.191], [0.447, -1.897, -1.055], [1.736, -4.525, -0.906], [3.508, -5.349, -2.379], [0.885, -0.847, -3.563], [2.685, 0.459, -4.121], [-0.943, -1.396, -5.204], [-0.587, 4.236, 0.103], [-2.503, 5.945, 0.541], [1.018, 4.967, -1.783], [-5.762, 0.863, 5.666], [-2.793, 2.586, 6.534], [-4.091, -0.013, 1.57], [0.568, 2.743, 3.539], [1.704, -1.462, 2.787], [3.223, 0.41, 0.658], [-1.59, -2.279, -0.806], [1.152, -5.665, 0.684], [4.393, -7.136, -2.208], [4.227, -4.182, -4.068], [-0.467, -0.603, -6.858], [-3.65, 5.387, 1.939], [2.204, 3.673, -2.152]],
 "relaxed_positions": [[-3.847, 1.525, 5.133], [-2.867, 1.019, 2.864], [-0.333, 1.912, 1.959], [1.394, -0.287, 1.155], [0.448, -1.973, -1.009], [1.764, -4.507, -0.893], [3.553, -5.331, -2.456], [0.894, -0.806, -3.567], [2.698, 0.473, -4.135], [-0.916, -1.408, -5.232], [-0.624, 4.306, 0.123], [-2.53, 5.985, 0.553], [0.991, 4.932, -1.758], [-5.715, 0.887, 5.652], [-2.788, 2.579, 6.533], [-4.016, -0.038, 1.534], [0.602, 2.764, 3.607], [1.673, -1.507, 2.794], [3.262, 0.414, 0.631], [-1.574, -2.317, -0.826], [1.176, -5.682, 0.678], [4.405, -7.165, -2.175], [4.227, -4.216, -4.029], [-0.453, -0.628, -6.817], [-3.621, 5.428, 1.89], [2.194, 3.645, -2.203]],
 "forces": [[-0.0198, 0.0104, 0.0528], [0.0185, -0.0068, -0.0225], [-0.0395, 0.0194, -0.0261], [0.0303, 0.009, -0.0287], [-0.014, -0.0425, 0.034], [-0.03, 0.0249, 0.0249], [0.0374, 0.0207, -0.0636], [0.0081, 0.0275, -0.0145], [-0.0006, -0.0049, -0.0019], [0.0037, 0.0076, -0.0308], [-0.0073, 0.0143, 0.0003], [-0.015, -0.0179, 0.0254], [-0.0124, -0.0029, 0.0134], [0.0162, 0.0069, -0.0084], [-0.0072, -0.0084, -0.0123], [0.0001, -0.0032, -0.0075], [0.013, 0.0085, 0.0237], [0.0002, -0.0204, 0.0148], [-0.0048, -0.0012, 0.0019], [0.0072, 0.0018, -0.0056], [-0.0035, 0.0002, 0.0019], [0.0041, -0.014, 0.0062], [-0.0125, -0.0179, 0.029], [-0.0062, -0.0124, 0.0279], [0.0228, 0.009, -0.027], [0.0113, -0.0077, -0.0072]],
 "work": [[0.0016], [0.0002], [0.0021], [0.0015], [0.0024], [0.0], [0.0035], [0.0006], [0.0], [0.0004], [0.0006], [0.0], [0.0004], [0.0005], [0.0], [0.0002], [0.0011], [0.0005], [-0.0001], [0.0001], [0.0], [0.0003], [0.0009], [0.0007], [0.0012], [0.0002]]}

Sum of the work: 0.0187 hartree. Energy above the relaxed shape: 0.0188 hartree

**C=CCOC(=S)CC(=O)OC**

{"atoms": ["C", "C", "C", "O", "C", "S", "C", "C", "O", "O", "C", "H", "H", "H", "H", "H", "H", "H", "H", "H", "H"],
 "positions": [[4.201, 1.421, 6.638], [3.645, 1.614, 4.127], [3.739, -0.705, 2.409], [0.976, -0.8, 1.456], [0.657, -2.652, -0.287], [2.816, -4.747, -1.371], [-1.891, -2.336, -1.37], [-2.353, -0.176, -2.916], [-0.891, 1.231, -3.738], [-4.808, 0.183, -3.573], [-5.343, 2.133, -5.278], [4.844, -0.547, 7.311], [4.299, 3.03, 7.847], [3.035, 3.252, 3.444], [4.006, -2.322, 3.375], [4.884, -0.443, 0.89], [-2.553, -4.049, -2.336], [-3.395, -2.19, 0.411], [-4.23, 1.925, -6.97], [-7.252, 2.174, -5.73], [-4.751, 3.983, -4.604]],
 "relaxed_positions": [[4.319, 1.327, 6.618], [3.6, 1.537, 4.218], [3.589, -0.637, 2.435], [1.066, -0.849, 1.439], [0.636, -2.602, -0.302], [2.656, -4.685, -1.324], [-2.033, -2.377, -1.233], [-2.338, -0.119, -2.96], [-0.673, 1.255, -3.661], [-4.767, 0.125, -3.64], [-5.251, 2.177, -5.339], [4.887, -0.476, 7.395], [4.373, 2.946, 7.858], [3.028, 3.347, 3.453], [4.1, -2.403, 3.364], [4.867, -0.349, 0.843], [-2.567, -4.067, -2.269], [-3.321, -2.148, 0.359], [-4.221, 1.903, -7.094], [-7.272, 2.146, -5.671], [-4.678, 3.956, -4.49]],
 "forces": [[0.0125, -0.045, -0.0352], [0.0312, -0.0841, 0.0583], [-0.0853, 0.0807, 0.0248], [0.045, -0.0317, -0.0129], [0.0301, 0.0082, -0.0068], [-0.0291, 0.026, 0.018], [-0.0651, -0.0531, 0.0702], [-0.0598, 0.0164, -0.0244], [0.0782, 0.0487, -0.0218], [-0.0215, -0.0323, 0.0248], [0.0452, 0.0198, -0.0045], [-0.0112, 0.0377, -0.0037], [-0.0029, 0.0044, 0.0079], [-0.022, 0.0667, -0.0348], [0.0147, -0.0547, 0.0308], [0.031, 0.0028, -0.0456], [0.0058, 0.0051, -0.0002], [0.0379, -0.0022, -0.0427], [0.0022, -0.0065, -0.0098], [-0.0344, -0.0069, -0.0016], [-0.0025, 0.0, 0.0094]],
 "work": [[0.0032], [0.0052], [0.0095], [0.0029], [-0.0001], [0.0036], [0.0105], [0.0006], [0.0083], [-0.0003], [0.0027], [0.0009], [-0.0002], [0.0031], [0.0027], [0.0009], [-0.0001], [0.0025], [0.0007], [0.0004], [0.0004]]}

Sum of the work: 0.0573 hartree. Energy above the relaxed shape: 0.0583 hartree

**OC(O)([SiH3])CCl**

{"atoms": ["O", "C", "O", "Si", "C", "Cl", "H", "H", "H", "H", "H", "H", "H"],
 "positions": [[1.544, -2.47, -0.642], [0.478, -0.219, 0.409], [2.099, 0.881, 2.121], [0.125, 1.838, -2.636], [-2.009, -0.731, 1.594], [-1.768, -3.144, 3.997], [1.403, -3.761, 0.841], [3.797, 0.889, 1.328], [-1.409, 0.693, -4.661], [2.827, 2.364, -3.425], [-0.983, 4.369, -1.671], [-3.479, -1.247, 0.378], [-2.565, 1.096, 2.603]],
 "relaxed_positions": [[1.492, -2.6, -0.584], [0.498, -0.306, 0.297], [2.136, 0.838, 2.082], [0.157, 1.821, -2.603], [-2.01, -0.667, 1.635], [-1.767, -3.002, 4.067], [1.433, -3.783, 0.808], [3.8, 0.848, 1.356], [-1.417, 0.603, -4.55], [2.734, 2.284, -3.556], [-1.011, 4.218, -1.795], [-3.437, -1.338, 0.321], [-2.606, 1.081, 2.526]],
 "forces": [[-0.0069, -0.0321, 0.0512], [0.0024, -0.0135, -0.0518], [0.0297, 0.006, 0.0025], [0.0082, 0.0239, 0.0201], [0.0044, 0.0427, 0.0543], [-0.0009, 0.0027, -0.0045], [0.0066, 0.0309, -0.0426], [-0.0248, 0.0, 0.0118], [0.0007, 0.0, 0.0019], [-0.0132, -0.0041, 0.001], [0.0052, -0.0182, -0.0112], [-0.0156, -0.011, -0.0216], [0.0042, -0.0273, -0.0112]],
 "work": [[0.0038], [0.0035], [0.0004], [0.0003], [0.0025], [0.0], [0.0005], [0.0001], [0.0001], [0.0007], [0.002], [0.0008], [0.0005]]}

Sum of the work: 0.0151 hartree. Energy above the relaxed shape: 0.0157 hartree

**C[C@@H](CF)OC(=O)Cc1ccc(N)cc1**

{"atoms": ["C", "C", "C", "F", "O", "C", "O", "C", "C", "C", "C", "C", "N", "C", "C", "H", "H", "H", "H", "H", "H", "H", "H", "H", "H", "H", "H", "H", "H"],
 "positions": [[-5.889, -1.961, 4.606], [-2.914, -1.677, 4.393], [-1.735, -3.97, 2.874], [-3.115, -4.439, 0.737], [-2.33, 0.452, 3.002], [-0.003, 1.319, 3.43], [1.409, 0.598, 4.765], [0.418, 3.633, 1.496], [1.528, 2.517, -0.863], [3.926, 2.92, -1.656], [4.898, 2.033, -3.807], [3.289, 0.679, -5.419], [4.106, -0.131, -7.861], [0.656, 0.255, -4.639], [-0.087, 1.204, -2.547], [-6.563, -1.907, 2.703], [-6.264, -3.581, 5.671], [-6.33, -0.422, 5.684], [-2.055, -1.706, 6.21], [-2.07, -5.748, 4.114], [0.193, -3.763, 2.585], [-1.338, 4.64, 1.328], [1.741, 4.813, 2.435], [5.207, 4.003, -0.375], [6.761, 2.23, -4.335], [3.081, -1.621, -8.581], [5.936, -0.479, -7.907], [-0.557, -0.751, -5.939], [-2.095, 0.964, -1.934]],
 "relaxed_positions": [[-5.746, -1.957, 4.673], [-2.909, -1.809, 4.404], [-1.795, -4.028, 2.997], [-3.039, -4.376, 0.717], [-2.369, 0.485, 3.039], [-0.029, 1.442, 3.346], [1.508, 0.592, 4.796], [0.42, 3.612, 1.562], [1.398, 2.609, -0.927], [3.912, 2.947, -1.62], [4.838, 1.989, -3.883], [3.256, 0.645, -5.508], [4.143, -0.225, -7.838], [0.736, 0.289, -4.813], [-0.174, 1.258, -2.555], [-6.639, -2.017, 2.823], [-6.261, -3.66, 5.707], [-6.445, -0.325, 5.703], [-1.979, -1.709, 6.24], [-2.023, -5.746, 4.112], [0.197, -3.717, 2.595], [-1.339, 4.645, 1.291], [1.816, 4.852, 2.421], [5.173, 3.969, -0.376], [6.794, 2.291, -4.394], [3.183, -1.713, -8.528], [6.018, -0.535, -7.89], [-0.516, -0.751, -6.052], [-2.126, 0.938, -2.041]],
 "forces": [[0.0745, 0.0009, -0.0263], [-0.0248, -0.0682, -0.0304], [-0.0663, -0.0311, 0.0681], [0.0053, 0.0073, -0.0133], [-0.0193, 0.0152, -0.0004], [-0.1265, 0.1322, -0.1737], [0.152, -0.0856, 0.1499], [0.0047, -0.0419, 0.0277], [-0.0394, 0.0076, -0.0113], [0.0273, 0.0392, 0.0722], [-0.0351, -0.0426, -0.0557], [-0.021, -0.0097, -0.0081], [-0.0341, -0.0032, 0.0157], [0.0798, -0.0298, -0.11], [-0.0617, 0.0345, 0.1091], [-0.0138, -0.0028, -0.0049], [-0.0105, -0.0289, 0.0078], [-0.0257, 0.0431, 0.0224], [0.0077, 0.0052, 0.0163], [0.0109, 0.0274, -0.0163], [0.0346, 0.0071, -0.0163], [-0.0072, 0.0008, -0.0095], [0.0144, 0.0126, 0.0058], [-0.0116, -0.0087, -0.011], [0.0385, 0.0095, -0.0082], [0.0103, 0.0137, 0.0084], [0.0195, -0.0049, -0.003], [-0.0017, -0.0004, 0.0011], [0.0192, 0.0015, -0.0061]],
 "work": [[0.0044], [0.0043], [0.0071], [0.0006], [0.0006], [0.0171], [0.0101], [0.0014], [0.0033], [0.0016], [0.0041], [0.0009], [-0.0003], [0.0123], [0.0032], [0.0004], [0.0013], [0.0038], [0.0005], [0.0003], [0.0002], [0.0002], [0.0007], [0.0004], [0.0012], [0.0001], [0.0009], [-0.0001], [0.0]]}

Sum of the work: 0.0803 hartree. Energy above the relaxed shape: 0.0773 hartree

**NC[C@@H](C[SiH3])C(F)F**

{"atoms": ["N", "C", "C", "C", "Si", "C", "F", "F", "H", "H", "H", "H", "H", "H", "H", "H", "H", "H", "H"],
 "positions": [[-1.728, 2.357, -1.578], [-0.19, 0.414, -2.808], [0.449, -1.673, -0.924], [2.243, -0.762, 1.155], [1.507, 2.235, 2.939], [-1.928, -2.739, 0.241], [-3.631, -3.361, -1.598], [-1.394, -4.906, 1.514], [-3.58, 1.895, -1.654], [-1.542, 4.038, -2.463], [1.576, 1.278, -3.421], [-1.095, -0.398, -4.475], [1.317, -3.24, -1.955], [4.121, -0.497, 0.335], [2.467, -2.253, 2.564], [3.313, 2.239, 5.084], [-0.752, 2.276, 3.896], [2.016, 4.546, 1.469], [-2.864, -1.456, 1.551]],
 "relaxed_positions": [[-1.728, 2.357, -1.578], [-0.19, 0.414, -2.808], [0.449, -1.673, -0.924], [2.243, -0.762, 1.155], [1.507, 2.235, 2.939], [-1.928, -2.739, 0.241], [-3.631, -3.361, -1.598], [-1.394, -4.906, 1.514], [-3.58, 1.895, -1.654], [-1.542, 4.038, -2.463], [1.576, 1.278, -3.421], [-1.095, -0.398, -4.475], [1.317, -3.24, -1.955], [4.121, -0.497, 0.335], [2.467, -2.253, 2.564], [3.313, 2.239, 5.084], [-1.058, 2.282, 4.026], [2.016, 4.546, 1.469], [-2.864, -1.456, 1.551]],
 "forces": [[0.0, 0.0003, 0.0005], [-0.0003, -0.0006, -0.0003], [0.0001, 0.0002, 0.0001], [0.0012, 0.0002, -0.0006], [0.0842, -0.0013, -0.0357], [0.0001, 0.0002, -0.0005], [-0.0001, 0.0001, 0.0001], [0.0, -0.0001, 0.0004], [-0.0003, -0.0001, -0.0003], [0.0, -0.0001, 0.0002], [0.0002, 0.0002, 0.0001], [0.0001, 0.0001, 0.0001], [-0.0002, 0.0001, 0.0], [-0.0001, -0.0004, -0.0001], [0.0001, -0.0003, 0.0001], [0.0011, 0.0, 0.0], [-0.0872, 0.0016, 0.0363], [0.001, 0.0002, -0.0004], [0.0, -0.0001, -0.0001]],
 "work": [[0.0], [0.0], [0.0], [0.0], [0.0], [0.0], [0.0], [0.0], [0.0], [0.0], [0.0], [0.0], [0.0], [0.0], [0.0], [0.0], [0.0157], [0.0], [0.0]]}

Sum of the work: 0.0157 hartree. Energy above the relaxed shape: 0.0137 hartree